Electron affinities of radicals (calculated, gas phase, 298.15 K, from a machine-learned potential, ±1.8 kJ/mol)

radical,anion,electron affinity (kJ/mol)
[O]CCSCCO,[O-]CCSCCO,281.4